A distorted molecule, computed positions (Å) and forces (eV/Å, ±0.009). Atoms in the order of the SMILES, hydrogens last

COC[C@@H]1CC[C@@H](C(C)C)CC1

Energy above the relaxed shape: 0.550 eV

34
positions, forces
C 4.950 -0.801 -1.157 -0.742 0.095 1.284
O 3.607 -1.058 -0.704 0.738 0.876 -0.348
C 2.992 0.152 -0.244 0.219 -1.383 1.381
C 1.568 -0.194 0.169 0.238 1.162 -0.262
C 0.723 -0.669 -0.998 -0.617 -0.533 0.066
C -0.733 -0.971 -0.536 1.371 1.918 -0.843
C -1.379 0.249 0.114 0.000 -0.193 -1.036
C -2.800 -0.058 0.550 -0.813 -0.478 1.028
C -3.483 1.166 1.205 -0.727 -1.847 1.436
C -3.708 -0.593 -0.581 1.713 2.794 -0.834
C -0.473 0.756 1.221 -1.934 -0.181 2.280
C 0.925 1.034 0.825 0.142 0.184 -1.761
H 4.986 -0.039 -1.921 -0.134 0.140 -0.453
H 5.563 -0.446 -0.318 -0.065 -0.041 -0.049
H 5.355 -1.732 -1.494 0.137 -0.423 -0.349
H 3.531 0.534 0.664 -0.179 -0.198 -0.692
H 3.022 0.905 -1.005 -0.046 0.557 -0.628
H 1.612 -0.951 0.934 0.116 -0.574 0.237
H 0.663 0.141 -1.747 0.231 -0.376 0.048
H 1.178 -1.584 -1.437 -0.288 0.725 0.078
H -0.719 -1.746 0.150 0.077 -1.674 1.534
H -1.286 -1.310 -1.371 -0.641 -0.260 -0.942
H -1.490 1.021 -0.669 0.283 0.048 0.137
H -2.761 -0.878 1.321 0.061 0.660 -0.451
H -3.535 1.987 0.533 0.028 0.823 -0.525
H -4.534 0.854 1.483 0.995 0.510 -0.319
H -2.991 1.443 2.161 -0.253 0.040 -0.712
H -3.752 0.190 -1.410 0.080 -0.964 0.853
H -3.340 -1.489 -0.989 0.320 -1.136 -0.522
H -4.683 -0.711 -0.236 -1.666 -0.359 0.651
H -0.488 -0.035 2.053 0.007 0.943 -0.922
H -0.946 1.676 1.665 0.574 -0.815 -0.283
H 0.882 1.866 0.092 0.286 -0.282 0.182
H 1.505 1.372 1.652 0.486 0.245 0.730

Bond to hydrogen, length, relaxed length, force on H away from its neighbour:
C1–H13 1.080 1.095 0.415
C1–H14 1.098 1.095 -0.087
C1–H15 1.070 1.087 0.530
C3–H16 1.123 1.098 -0.713
C3–H17 1.071 1.100 0.837
C4–H18 1.077 1.095 0.576
C5–H19 1.105 1.096 -0.321
C5–H20 1.112 1.090 -0.745
C6–H21 1.035 1.096 2.271
C6–H22 1.057 1.089 1.163
C7–H23 1.105 1.100 -0.092
C8–H24 1.126 1.096 -0.787
C9–H25 1.062 1.092 0.967
C9–H26 1.131 1.090 -1.144
C9–H27 1.110 1.087 -0.715
C10–H28 1.141 1.093 -1.284
C10–H29 1.051 1.088 1.283
C10–H30 1.041 1.090 1.817
C11–H31 1.148 1.096 -1.318
C11–H32 1.126 1.090 -1.019
C12–H33 1.110 1.095 -0.343
C12–H34 1.065 1.094 0.909